# Computed enthalpies of isomers (gas phase, 298.15 K)

## C9H19NO2Si (±0.2 kcal/mol)

| isomer | enthalpy above the lowest of these (kcal/mol) |
| --- | --- |
| CN(C)COC(=O)/C=C\[Si](C)(C)C | 0.5 |
| CN(C)COC(=O)/C=C/[Si](C)(C)C | 0.0 |

## C7H13BrOS (±0.2 kcal/mol)

| isomer | enthalpy above the lowest of these (kcal/mol) |
| --- | --- |
| CO[C@@H]1CC[C@H](Br)C[C@@H]1S | 0.7 |
| CO[C@@H]1CC[C@H](Br)C[C@H]1S | 0.9 |
| CO[C@@H]1CC[C@@H](Br)C[C@H]1S | 0.8 |
| CO[C@@H]1CC[C@@H](Br)C[C@@H]1S | 0.0 |

## C6H4F3N (±0.2 kcal/mol)

| isomer | enthalpy above the lowest of these (kcal/mol) |
| --- | --- |
| C=C(/C=C\C#N)C(F)(F)F | 1.5 |
| C=C(/C=C/C#N)C(F)(F)F | 0.0 |

## C19H25N3O (±0.3 kcal/mol)

| isomer | enthalpy above the lowest of these (kcal/mol) |
| --- | --- |
| CCO[C@@H]1CCNC[C@@H]1CCc1cncc2cc3c(cc12)NC3 | 0.0 |
| CCO[C@@H]1CCNC[C@H]1CCc1cncc2cc3c(cc12)NC3 | 0.8 |

## C6H11F2N3Si (±0.5 kcal/mol)

| isomer | enthalpy above the lowest of these (kcal/mol) |
| --- | --- |
| C[Si](C)(C)C(F)(F)c1cnn[nH]1 | 21.8 |
| C[Si](C)(C)c1ncnn1C(F)F | 0.0 |

## C4H6BrN (±0.3 kcal/mol)

| isomer | enthalpy above the lowest of these (kcal/mol) |
| --- | --- |
| CC[C@@H](Br)C#N | 4.8 |
| C[C@@H](Br)CC#N | 0.0 |
| NCC#CCBr | 41.9 |
| N#CCCCBr | 1.0 |

## C17H27NO4S (±0.3 kcal/mol)

| isomer | enthalpy above the lowest of these (kcal/mol) |
| --- | --- |
| CS(=O)(=O)[C@@H]1CC[C@H](/C=N/OC(=O)[C@@H]2C[C@H]3CCCC[C@H]3C2)C1 | 0.8 |
| CS(=O)(=O)[C@@H]1CC[C@H](/C=N/OC(=O)C2C[C@H]3CCCC[C@@H]3C2)C1 | 0.0 |
| CS(=O)(=O)[C@@H]1CC[C@@H](/C=N\OC(=O)C2C[C@@H]3CCCC[C@H]3C2)C1 | 0.0 |
| CS(=O)(=O)[C@@H]1CC[C@@H](/C=N\OC(=O)[C@@H]2C[C@H]3CCCC[C@H]3C2)C1 | 0.2 |

## C8H11BrO (±0.2 kcal/mol)

| isomer | enthalpy above the lowest of these (kcal/mol) |
| --- | --- |
| C=CO[C@@H](/C=C\Br)C(=C)C | 0.0 |
| C=CO[C@@H](/C=C/Br)C(=C)C | 0.3 |